# Binding of pairs of molecules (computed, isolated molecules, best geometry found, against the relaxed molecules far apart, from a machine-learned potential, ±0.1 kcal/mol)

{"pair": "CC#CCP with ethylene (C=C)", "binding_energy_kcal_per_mol": 2.8, "closest_contact": "H···H 2.74 Å"}